Computed deprotonation enthalpies of CC(=O)NN1CCC(Br)CC1 (gas phase, 298.15 K, machine-learned potential, ±0.02 eV):

ion formed: atom | deprotonation enthalpy (eV)
CC(=O)[N-]N1CCC(Br)CC1: N | 15.141
[CH2-]C(=O)NN1CCC(Br)CC1: C | 16.096